## Calculated conformers (isolated molecules, atoms numbered as in the SMILES, hydrogens last, ±0.4 kJ/mol)

### O[C@@H](F)CO[C@H]1CCCS1

conformer	shape	energy above the lowest (kJ/mol)
1	H11-O1-C2-F3 -81°; O1-C2-C4-O5 -48°; C2-C4-O5-C6 176°; C4-O5-C6-C7 176°; hydrogen bond O1-H···O5 2.13 Å	0.00
2	H11-O1-C2-F3 -81°; O1-C2-C4-O5 -48°; C2-C4-O5-C6 -177°; C4-O5-C6-C7 173°; hydrogen bond O1-H···O5 2.13 Å	6.65
3	H11-O1-C2-F3 -84°; O1-C2-C4-O5 -46°; C2-C4-O5-C6 -91°; C4-O5-C6-C7 172°; hydrogen bond O1-H···O5 2.15 Å	7.21
4	H11-O1-C2-F3 -81°; O1-C2-C4-O5 -46°; C2-C4-O5-C6 180°; C4-O5-C6-C7 85°; hydrogen bond O1-H···O5 2.09 Å	8.93
5	H11-O1-C2-F3 -79°; O1-C2-C4-O5 -47°; C2-C4-O5-C6 -177°; C4-O5-C6-C7 -58°; hydrogen bond O1-H···O5 2.12 Å	12.93

### O[C@@H](F)Cc1cc(Oc2ncncn2)ncn1

conformer	shape	energy above the lowest (kJ/mol)
1	H18-O1-C2-F3 -80°; O1-C2-C4-C5 -63°; C2-C4-C5-C6 -130°; C6-C7-O8-C9 142°; C7-O8-C9-N10 149°; hydrogen bond O1-H···N17 1.94 Å	0.00
2	H18-O1-C2-F3 -81°; O1-C2-C4-C5 -64°; C2-C4-C5-C6 -127°; C6-C7-O8-C9 139°; C7-O8-C9-N10 153°; hydrogen bond O1-H···N17 1.95 Å	0.03
3	H18-O1-C2-F3 -82°; O1-C2-C4-C5 -64°; C2-C4-C5-C6 -125°; C6-C7-O8-C9 136°; C7-O8-C9-N10 -29°; hydrogen bond O1-H···N17 1.95 Å	0.05
4	H18-O1-C2-F3 -82°; O1-C2-C4-C5 -64°; C2-C4-C5-C6 -126°; C6-C7-O8-C9 -147°; C7-O8-C9-N10 40°; hydrogen bond O1-H···N17 1.95 Å	0.15
5	H18-O1-C2-F3 68°; O1-C2-C4-C5 179°; C2-C4-C5-C6 115°; C6-C7-O8-C9 130°; C7-O8-C9-N10 158°	10.70